**Reaction thermochemistry, computed (gas phase, 298.15 K, from a machine-learned potential, ±0.9 kcal/mol)**

reaction,reaction enthalpy (kcal/mol)
CC(=O)NC1CCC(B(O)O)NC1 + ClCl ⇌ CC(=O)NC1CCC(Cl)(B(O)O)NC1 + Cl,-37.3
CC(=O)NC1CCC(B(O)O)NC1 + ClCl ⇌ CC(=O)NC1CCC(B(O)O)NC1Cl + Cl,-37.9
CC(=O)NC1CCC(B(O)O)NC1 + C ⇌ CC + O=CNC1CCC(B(O)O)NC1,6.0
CC(=O)NC1CCC(B(O)O)NC1 + O ⇌ CC(=O)O + NC1CCC(B(O)O)NC1,3.1
CS(=O)(=O)C1CCC(=O)C(c2ccccc2)C1 + CO ⇌ COC1(O)CCC(S(C)(=O)=O)CC1c1ccccc1,-12.3
CS(=O)(=O)C1CCC(=O)C(c2ccccc2)C1 + C#N ⇌ CS(=O)(=O)C1CCC(O)(C#N)C(c2ccccc2)C1,-14.7
CS(=O)(=O)C1CCC(=O)C(c2ccccc2)C1 + CN ⇌ CN=C1CCC(S(C)(=O)=O)CC1c1ccccc1 + O,-0.1
CS(=O)(=O)C1CCC(=O)C(c2ccccc2)C1 + O ⇌ CS(=O)(=O)C1CCC(O)(O)C(c2ccccc2)C1,-9.3
CC(=O)NCC(=O)OC(=O)Cc1ccncc1 + ClCl ⇌ CC(=O)NCC(=O)OC(=O)Cc1ccnc(Cl)c1 + Cl,-30.9
CC(=O)NCC(=O)OC(=O)Cc1ccncc1 + ClCl ⇌ O=C(CCl)NCC(=O)OC(=O)Cc1ccncc1 + Cl,-24.8
CC(=O)NCC(=O)OC(=O)Cc1ccncc1 + O[N+](=O)[O-] ⇌ CC(=O)NCC(=O)OC(=O)Cc1ccncc1[N+](=O)[O-] + O,-27.3
CC(=O)NCC(=O)OC(=O)Cc1ccncc1 + O ⇌ CC(=O)O + NCC(=O)OC(=O)Cc1ccncc1,6.5